Calculated proton affinities of CC=CCC(N)=O (gas phase, 298.15 K, machine-learned potential, ±1.8 kJ/mol):

ion formed	atom	proton affinity (kJ/mol)
CC=CCC(N)=[OH+]	O	895